Conformers, computed (isolated molecules, atoms numbered as in the SMILES, hydrogens last, ±0.4 kJ/mol)

**CS[C@@H]1CCC[C@@H](S(C)(=O)=O)O1**

conformer: shape | ΔE (kJ/mol)
1: C1-S2-C3-C4 -173°; C6-C7-S8-C9 175°; S2 on C3 axial; S8 on C7 equatorial | 0.0
2: C1-S2-C3-C4 -169°; C6-C7-S8-C9 -177° | 10.3
3: C1-S2-C3-C4 -79°; C6-C7-S8-C9 180°; S2 on C3 equatorial; S8 on C7 axial | 12.4
4: C1-S2-C3-C4 -170°; C6-C7-S8-C9 178° | 13.5
5: C1-S2-C3-C4 -73°; C6-C7-S8-C9 174°; S2 on C3 axial; S8 on C7 equatorial | 13.7

**CS[C@@H]1CCC[C@H](S(C)(=O)=O)O1**

1: C1-S2-C3-C4 -173°; C6-C7-S8-C9 -72°; S2 on C3 equatorial; S8 on C7 equatorial | 0.0
2: C1-S2-C3-C4 59°; C6-C7-S8-C9 -75°; S2 on C3 equatorial; S8 on C7 equatorial | 8.5
3: C1-S2-C3-C4 -74°; C6-C7-S8-C9 -172°; S2 on C3 equatorial; S8 on C7 equatorial | 11.9
4: C1-S2-C3-C4 174°; C6-C7-S8-C9 -178° | 14.1
5: C1-S2-C3-C4 -74°; C6-C7-S8-C9 -75°; S2 on C3 equatorial; S8 on C7 equatorial | 16.1

**CS[C@@H]1CCC[C@@H]([N+](=O)[O-])O1**

1: C1-S2-C3-C4 -171°; C6-C7-N8-O9 -58°; S2 on C3 equatorial; N8 on C7 axial | 0.0
2: C1-S2-C3-C4 60°; C6-C7-N8-O9 113°; S2 on C3 equatorial; N8 on C7 axial | 5.8
3: C1-S2-C3-C4 -175°; C6-C7-N8-O9 100°; S2 on C3 axial; N8 on C7 equatorial | 6.8
4: C1-S2-C3-C4 -81°; C6-C7-N8-O9 115°; S2 on C3 equatorial; N8 on C7 axial | 13.8
5: C1-S2-C3-C4 -174°; C6-C7-N8-O9 -66° | 14.9

**Cl[C@@H]1CCC[C@H](Cl)O1**

1: Cl1 on C2 equatorial; Cl7 on C6 equatorial | 0.0
2: differs in other angles | 9.0

**Cl[C@@H]1CCC[C@H](c2ccccc2)O1**

1: C5-C6-C7-C8 -88°; Cl1 on C2 equatorial; C7 on C6 equatorial | 0.0
2: C5-C6-C7-C8 9°; Cl1 on C2 equatorial; C7 on C6 equatorial | 5.2
3: C5-C6-C7-C8 6°; Cl1 on C2 axial; C7 on C6 axial | 6.9
4: C5-C6-C7-C8 99° | 7.9

**Cl[C@@H]1CCCCO1**

conformer: shape; ΔE (kJ/mol)
1: Cl1 on C2 axial; 0.0
2: differs in other angles; 18.5
3: differs in other angles; 22.9